## Bond dissociation enthalpy by substituent, computed (gas phase, 298.15 K, from a machine-learned potential, ±2 kJ/mol)

{"substituent": "acetyl", "molecule": "CC(=O)CC(=O)Nc1cccc(O)c1", "product": "[CH2]C(C)=O + O=[C]Nc1cccc(O)c1", "bond_dissociation_enthalpy_kj_per_mol": 348.5}
{"substituent": "carboxy", "molecule": "O=C(O)CC(=O)Nc1cccc(O)c1", "product": "[CH2]C(=O)O + O=[C]Nc1cccc(O)c1", "bond_dissociation_enthalpy_kj_per_mol": 352.9}
{"substituent": "vinyl", "molecule": "C=CCC(=O)Nc1cccc(O)c1", "product": "[CH2]C=C + O=[C]Nc1cccc(O)c1", "bond_dissociation_enthalpy_kj_per_mol": 308.2}
{"substituent": "bromo", "molecule": "O=C(CBr)Nc1cccc(O)c1", "product": "O=[C]Nc1cccc(O)c1 + [CH2]Br", "bond_dissociation_enthalpy_kj_per_mol": 361.6}
{"substituent": "ethynyl", "molecule": "C#CCC(=O)Nc1cccc(O)c1", "product": "C#C[CH2] + O=[C]Nc1cccc(O)c1", "bond_dissociation_enthalpy_kj_per_mol": 323.5}
{"substituent": "methylsulfonyl", "molecule": "CS(=O)(=O)CC(=O)Nc1cccc(O)c1", "product": "[CH2]S(C)(=O)=O + O=[C]Nc1cccc(O)c1", "bond_dissociation_enthalpy_kj_per_mol": 382.0}
{"substituent": "methoxy", "molecule": "COCC(=O)Nc1cccc(O)c1", "product": "[CH2]OC + O=[C]Nc1cccc(O)c1", "bond_dissociation_enthalpy_kj_per_mol": 358.9}
{"substituent": "chloro", "molecule": "O=C(CCl)Nc1cccc(O)c1", "product": "O=[C]Nc1cccc(O)c1 + [CH2]Cl", "bond_dissociation_enthalpy_kj_per_mol": 357.4}
{"substituent": "carbamoyl", "molecule": "NC(=O)CC(=O)Nc1cccc(O)c1", "product": "[CH2]C(N)=O + O=[C]Nc1cccc(O)c1", "bond_dissociation_enthalpy_kj_per_mol": 363.6}
{"substituent": "cyclopropyl", "molecule": "O=C(CC1CC1)Nc1cccc(O)c1", "product": "O=[C]Nc1cccc(O)c1 + [CH2]C1CC1", "bond_dissociation_enthalpy_kj_per_mol": 358.5}
{"substituent": "aminomethyl", "molecule": "NCCC(=O)Nc1cccc(O)c1", "product": "[CH2]CN + O=[C]Nc1cccc(O)c1", "bond_dissociation_enthalpy_kj_per_mol": 381.9}
{"substituent": "tert-butyl", "molecule": "CC(C)(C)CC(=O)Nc1cccc(O)c1", "product": "[CH2]C(C)(C)C + O=[C]Nc1cccc(O)c1", "bond_dissociation_enthalpy_kj_per_mol": 368.1}
{"substituent": "acetamido", "molecule": "CC(=O)NCC(=O)Nc1cccc(O)c1", "product": "[CH2]NC(C)=O + O=[C]Nc1cccc(O)c1", "bond_dissociation_enthalpy_kj_per_mol": 351.5}
{"substituent": "dimethylamino", "molecule": "CN(C)CC(=O)Nc1cccc(O)c1", "product": "[CH2]N(C)C + O=[C]Nc1cccc(O)c1", "bond_dissociation_enthalpy_kj_per_mol": 344.8}
{"substituent": "cyano", "molecule": "N#CCC(=O)Nc1cccc(O)c1", "product": "[CH2]C#N + O=[C]Nc1cccc(O)c1", "bond_dissociation_enthalpy_kj_per_mol": 333.7}
{"substituent": "H", "molecule": "CC(=O)Nc1cccc(O)c1", "product": "[CH3] + O=[C]Nc1cccc(O)c1", "bond_dissociation_enthalpy_kj_per_mol": 368.6}
{"substituent": "isopropyl", "molecule": "CC(C)CC(=O)Nc1cccc(O)c1", "product": "[CH2]C(C)C + O=[C]Nc1cccc(O)c1", "bond_dissociation_enthalpy_kj_per_mol": 369.7}
{"substituent": "phenyl", "molecule": "O=C(Cc1ccccc1)Nc1cccc(O)c1", "product": "O=[C]Nc1cccc(O)c1 + [CH2]c1ccccc1", "bond_dissociation_enthalpy_kj_per_mol": 321.5}
{"substituent": "benzyl", "molecule": "O=C(CCc1ccccc1)Nc1cccc(O)c1", "product": "O=[C]Nc1cccc(O)c1 + [CH2]Cc1ccccc1", "bond_dissociation_enthalpy_kj_per_mol": 375.7}
{"substituent": "formyl", "molecule": "O=CCC(=O)Nc1cccc(O)c1", "product": "[CH2]C=O + O=[C]Nc1cccc(O)c1", "bond_dissociation_enthalpy_kj_per_mol": 339.4}
{"substituent": "acetoxy", "molecule": "CC(=O)OCC(=O)Nc1cccc(O)c1", "product": "[CH2]OC(C)=O + O=[C]Nc1cccc(O)c1", "bond_dissociation_enthalpy_kj_per_mol": 361.1}
{"substituent": "hydroxy", "molecule": "O=C(CO)Nc1cccc(O)c1", "product": "O=[C]Nc1cccc(O)c1 + [CH2]O", "bond_dissociation_enthalpy_kj_per_mol": 358.4}
{"substituent": "methoxycarbonyl", "molecule": "COC(=O)CC(=O)Nc1cccc(O)c1", "product": "[CH2]C(=O)OC + O=[C]Nc1cccc(O)c1", "bond_dissociation_enthalpy_kj_per_mol": 355.5}
{"substituent": "ethyl", "molecule": "CCCC(=O)Nc1cccc(O)c1", "product": "[CH2]CC + O=[C]Nc1cccc(O)c1", "bond_dissociation_enthalpy_kj_per_mol": 367.9}
{"substituent": "trifluoromethyl", "molecule": "O=C(CC(F)(F)F)Nc1cccc(O)c1", "product": "O=[C]Nc1cccc(O)c1 + [CH2]C(F)(F)F", "bond_dissociation_enthalpy_kj_per_mol": 366.4}
{"substituent": "methyl", "molecule": "CCC(=O)Nc1cccc(O)c1", "product": "[CH2]C + O=[C]Nc1cccc(O)c1", "bond_dissociation_enthalpy_kj_per_mol": 365.2}
{"substituent": "mercapto", "molecule": "O=C(CS)Nc1cccc(O)c1", "product": "O=[C]Nc1cccc(O)c1 + [CH2]S", "bond_dissociation_enthalpy_kj_per_mol": 343.1}
{"substituent": "nitro", "molecule": "O=C(C[N+](=O)[O-])Nc1cccc(O)c1", "product": "O=[C]Nc1cccc(O)c1 + [CH2][N+](=O)[O-]", "bond_dissociation_enthalpy_kj_per_mol": 356.0}
{"substituent": "hydroxymethyl", "molecule": "O=C(CCO)Nc1cccc(O)c1", "product": "O=[C]Nc1cccc(O)c1 + [CH2]CO", "bond_dissociation_enthalpy_kj_per_mol": 378.2}
{"substituent": "methylthio", "molecule": "CSCC(=O)Nc1cccc(O)c1", "product": "[CH2]SC + O=[C]Nc1cccc(O)c1", "bond_dissociation_enthalpy_kj_per_mol": 342.5}
{"substituent": "fluoro", "molecule": "O=C(CF)Nc1cccc(O)c1", "product": "O=[C]Nc1cccc(O)c1 + [CH2]F", "bond_dissociation_enthalpy_kj_per_mol": 372.8}
{"substituent": "amino", "molecule": "NCC(=O)Nc1cccc(O)c1", "product": "[CH2]N + O=[C]Nc1cccc(O)c1", "bond_dissociation_enthalpy_kj_per_mol": 348.3}